## Electron affinities of radicals (computed, isolated molecules, 298.15 K, from a machine-learned potential, ±0.4 kcal/mol)

| radical | anion | electron affinity (kcal/mol) |
| --- | --- | --- |
| C=CCC1CC1[S] | C=CCC1CC1[S-] | 47.3 |